Electron affinities of radicals, calculated (isolated molecules, 298.15 K, machine-learned potential, ±2 kJ/mol)

| radical | anion | electron affinity (kJ/mol) |
| --- | --- | --- |
| CC(C)(C)C1CCCC([O])O1 | CC(C)(C)C1CCCC([O-])O1 | 236 |